**Enthalpies of isomers of C14H19BO2 (calculated, gas phase, 298.15 K, ±1.1 kJ/mol)**

isomer: relative enthalpy (kJ/mol)
- C=C[C@H](C[C@H](C=C)B(O)O)c1ccc(C)cc1: 0.0
- C=C[C@@H](C[C@H](C=C)c1ccc(C)cc1)B(O)O: 2.1